## Bonds broken and formed, calculated (isolated molecules, 298.15 K, bond dissociation enthalpies in kJ/mol, ±2 kJ/mol)

C=C(C)c1ccc(N(C)C)cc1 + N → C=C(C)N + CN(C)c1ccccc1: ΔH 27 kJ/mol
  broken: C-C in C=C(C)c1ccc(N(C)C)cc1 477, N-H in N 449
  formed: C-N in C=C(C)N 423, C-H in CN(C)c1ccccc1 476

COc1ccccc1 + F → COc1cccc(F)c1 + [H][H]: ΔH 76 kJ/mol
  broken: C-H in COc1ccccc1 470, F-H in F 570
  formed: C-F in COc1cccc(F)c1 529, H-H in [H][H] 435

CC(=O)c1cc2ccc(C#N)cc2o1 + O → N#Cc1ccc2cc(C(=O)O)oc2c1 + C: ΔH -31 kJ/mol
  broken: C-C in CC(=O)c1cc2ccc(C#N)cc2o1 368, O-H in O 496
  formed: C-O in N#Cc1ccc2cc(C(=O)O)oc2c1 457, C-H in C 438

CSC(CO)=NO + Br → OCBr + CSC=NO: ΔH 30 kJ/mol
  broken: C-C in CSC(CO)=NO 383, Br-H in Br 365
  formed: C-Br in OCBr 287, C-H in CSC=NO 431